# Reaction enthalpies from bond strengths, computed (gas phase, 298.15 K, bond dissociation enthalpies in kcal/mol, machine-learned potential, ±0.5 kcal/mol)

CNC(=O)OCC(=O)OC + F -> CF + CNC(=O)OCC(=O)O; broken C-O in CNC(=O)OCC(=O)OC 89.4, F-H in F 136.3; formed C-F in CF 110.3, O-H in CNC(=O)OCC(=O)O 110.9; ΔH 225.7 - 221.2 = 4.5 kcal/mol

CNC(=O)OCC1CC1 + O -> CNC(=O)O + OCC1CC1; broken C-O in CNC(=O)OCC1CC1 99.1, O-H in O 118.6; formed C-O in CNC(=O)O 109.2, O-H in OCC1CC1 105.0; ΔH 217.7 - 214.2 = 3.5 kcal/mol